## Proton affinities, computed (gas phase, 298.15 K, from a machine-learned potential, ±0.5 kcal/mol)

### COC(=O)c1ccnc(C(C)=O)n1

| ion formed | atom | proton affinity (kcal/mol) |
| --- | --- | --- |
| COC(=O)c1ccnc(C(C)=O)[nH+]1 | N | 220.8 |
| COC(=O)c1cc[nH+]c(C(C)=O)n1 | N | 217.5 |
| COC(=O)c1ccnc(C(C)=[OH+])n1 | O | 207.6 |
| COC(=[OH+])c1ccnc(C(C)=O)n1 | O | 204.0 |

### COC(=O)c1ccnc(C(N)=O)n1

| ion formed | atom | proton affinity (kcal/mol) |
| --- | --- | --- |
| COC(=O)c1ccnc(C(N)=O)[nH+]1 | N | 221.8 |
| COC(=O)c1cc[nH+]c(C(N)=O)n1 | N | 219.0 |
| COC(=O)c1ccnc(C(N)=[OH+])n1 | O | 218.8 |
| COC(=[OH+])c1ccnc(C(N)=O)n1 | O | 204.5 |

### COC(=O)c1ccnc(C)n1

| ion formed | atom | proton affinity (kcal/mol) |
| --- | --- | --- |
| COC(=O)c1ccnc(C)[nH+]1 | N | 221.4 |
| COC(=O)c1cc[nH+]c(C)n1 | N | 216.4 |
| COC(=[OH+])c1ccnc(C)n1 | O | 206.2 |

### COC(=O)c1ccnc(C=O)n1

| ion formed | atom | proton affinity (kcal/mol) |
| --- | --- | --- |
| COC(=O)c1ccnc(C=O)[nH+]1 | N | 215.6 |
| COC(=O)c1cc[nH+]c(C=O)n1 | N | 212.0 |
| COC(=[OH+])c1ccnc(C=O)n1 | O | 201.2 |
| COC(=O)c1ccnc(C=[OH+])n1 | O | 196.7 |

### COC(=O)c1ccnc(CN)n1

| ion formed | atom | proton affinity (kcal/mol) |
| --- | --- | --- |
| COC(=O)c1ccnc(CN)[nH+]1 | N | 228.4 |
| COC(=O)c1ccnc(C[NH3+])n1 | N | 225.6 |
| COC(=O)c1cc[nH+]c(CN)n1 | N | 225.1 |
| COC(=[OH+])c1ccnc(CN)n1 | O | 206.7 |

### COC(=O)c1ccnc(CO)n1

| ion formed | atom | proton affinity (kcal/mol) |
| --- | --- | --- |
| COC(=O)c1ccnc(CO)[nH+]1 | N | 222.5 |
| COC(=O)c1cc[nH+]c(CO)n1 | N | 218.8 |
| COC(=[OH+])c1ccnc(CO)n1 | O | 204.0 |